A relaxed molecule, calculated positions (Å). Atoms in no particular order

atom  x (Å)   y (Å)   z (Å)
O1    2.116   2.504   2.432
C2    1.053   0.289   1.021
O3    -0.667  -1.259  0.792
C4    2.883   1.957   1.390
O5    -2.047  -0.580  -1.481
H6    3.181   2.737   0.679
C7    0.484   -0.817  0.232
H8    0.513   3.048   1.218
O9    -2.429  -2.753  -1.930
H10   3.800   1.571   1.840
C11   -1.306  -2.285  0.060
H12   0.611   3.790   2.827
H13   1.707   4.327   1.537
H14   -0.607  -3.075  -0.211
C15   -1.951  -1.741  -1.196
H16   -2.078  -2.689  0.709
O17   0.954   -1.300  -0.767
C18   1.188   3.466   1.967
H19   -3.941  -1.715  -2.906
C20   2.206   0.846   0.651
C21   -3.087  -2.346  -3.137
H22   0.513   0.618   1.897
H23   -3.405  -3.263  -3.617
H24   2.705   0.466   -0.234
H25   -2.397  -1.796  -3.772

Bonds of each atom but hydrogen, with their lengths:
O1: C4 1.405, C18 1.415
C2: C7 1.473, C20 1.333, H22 1.080
O3: C7 1.354, C11 1.413
C4: O1 1.405, H6 1.097, H10 1.092, C20 1.496
O5: C15 1.199
C7: C2 1.473, O3 1.354, O17 1.205
O9: C15 1.338, C21 1.434
C11: O3 1.413, H14 1.089, C15 1.513, H16 1.086
C15: O5 1.199, O9 1.338, C11 1.513
O17: C7 1.205
C18: O1 1.415, H8 1.091, H12 1.085, H13 1.093
C20: C2 1.333, C4 1.496, H24 1.085
C21: O9 1.434, H19 1.087, H23 1.083, H25 1.087

Double bonds: C2=C20, O5=C15, C7=O17

SMILES: COC/C=C/C(=O)OCC(=O)OC

Atoms in the order of the SMILES: C18, O1, C4, C20, C2, C7, O17, O3, C11, C15, O5, O9, C21